Bond lengths and angles (calculated, gas phase, atoms numbered as in the SMILES, hydrogens last)

**CS[C@H]1CC[C@]2(Nc3cnncn3)CCNC[C@H]2C1**

bond: length (Å)
- C1-S2: 1.800
- S2-C3: 1.811
- C3-C4: 1.525
- C4-C5: 1.526
- C5-C6: 1.531
- C6-N7: 1.469
- N7-C8: 1.349
- C8:C9: 1.424
- C9:N10: 1.307
- N10:N11: 1.353
- N11:C12: 1.318
- C12:N13: 1.344
- C6-C14: 1.532
- C14-C15: 1.526
- C15-N16: 1.461
- N16-C17: 1.456
- C17-C18: 1.530
- C18-C19: 1.526
- C19-C3: 1.527
- C18-C6: 1.540
- N13:C8: 1.326

angle: value (degrees)
- C1-S2-C3: 100.5
- S2-C3-C4: 113.3
- S2-C3-C19: 107.4
- C4-C3-C19: 111.1
- C3-C4-C5: 111.3
- C4-C5-C6: 111.8
- C5-C6-N7: 110.5
- C5-C6-C14: 111.9
- C5-C6-C18: 108.6
- N7-C6-C14: 110.3
- N7-C6-C18: 107.3
- C14-C6-C18: 108.2
- C6-N7-C8: 127.4
- N7-C8-C9: 119.4

**N#C[C@H]1C[C@H](Cl)CC[C@H]1F**

bond: length (Å)
- N1#C2: 1.156
- C2-C3: 1.467
- C3-C4: 1.538
- C4-C5: 1.520
- C5-Cl6: 1.789
- C5-C7: 1.519
- C7-C8: 1.529
- C8-C9: 1.511
- C9-F10: 1.383
- C9-C3: 1.527

angle: value (degrees)
- N1-C2-C3: 177.6
- C2-C3-C4: 110.5
- C2-C3-C9: 110.6
- C4-C3-C9: 109.3
- C3-C4-C5: 110.5
- C4-C5-Cl6: 109.1
- C4-C5-C7: 111.7
- Cl6-C5-C7: 109.9
- C5-C7-C8: 110.4
- C7-C8-C9: 110.1
- C8-C9-F10: 110.1
- C8-C9-C3: 111.9
- F10-C9-C3: 109.1

**CC(C)N1CNC[C@H]2C[C@H](Cc3cccc(N)c3)CCC[C@H]21**

bond: length (Å)
- C1-C2: 1.531
- C2-C3: 1.524
- C2-N4: 1.472
- N4-C5: 1.452
- C5-N6: 1.450
- N6-C7: 1.453
- C7-C8: 1.522
- C8-C9: 1.533
- C9-C10: 1.533
- C10-C11: 1.539
- C11-C12: 1.504
- C12:C13: 1.396
- C13:C14: 1.389
- C14:C15: 1.389
- C15:C16: 1.394
- C16-N17: 1.399
- C16:C18: 1.397
- C10-C19: 1.530
- C19-C20: 1.531
- C20-C21: 1.532
- C21-C22: 1.534
- C22-N4: 1.470
- C22-C8: 1.536
- C18:C12: 1.391

angle: value (degrees)
- C1-C2-C3: 110.6
- C1-C2-N4: 115.1
- C3-C2-N4: 111.0
- C2-N4-C5: 112.4
- C2-N4-C22: 114.1
- C5-N4-C22: 110.7
- N4-C5-N6: 109.7
- C5-N6-C7: 109.0
- N6-C7-C8: 108.7
- C7-C8-C9: 112.4
- C7-C8-C22: 109.6
- C9-C8-C22: 113.0
- C8-C9-C10: 114.1
- C9-C10-C11: 111.4

**CC(C)N1CNC[C@H]2C[C@H](Cc3cccc(N)c3)CCC[C@@H]21**

bond: length (Å)
- C1-C2: 1.532
- C2-C3: 1.522
- C2-N4: 1.470
- N4-C5: 1.469
- C5-N6: 1.453
- N6-C7: 1.467
- C7-C8: 1.533
- C8-C9: 1.532
- C9-C10: 1.534
- C10-C11: 1.537
- C11-C12: 1.505
- C12:C13: 1.393
- C13:C14: 1.392
- C14:C15: 1.387
- C15:C16: 1.397
- C16-N17: 1.398
- C16:C18: 1.394
- C10-C19: 1.531
- C19-C20: 1.527
- C20-C21: 1.527
- C21-C22: 1.530
- C22-N4: 1.472
- C22-C8: 1.526
- C18:C12: 1.394

angle: value (degrees)
- C1-C2-C3: 110.6
- C1-C2-N4: 115.2
- C3-C2-N4: 110.4
- C2-N4-C5: 113.5
- C2-N4-C22: 112.0
- C5-N4-C22: 112.1
- N4-C5-N6: 115.5
- C5-N6-C7: 110.4
- N6-C7-C8: 112.7
- C7-C8-C9: 110.5
- C7-C8-C22: 108.8
- C9-C8-C22: 115.2
- C8-C9-C10: 116.5
- C9-C10-C11: 109.5

**CC(C)N1CNC[C@H]2C[C@@H](Cc3cccc(N)c3)CCC[C@@H]21**

bond: length (Å)
- C1-C2: 1.526
- C2-C3: 1.534
- C2-N4: 1.467
- N4-C5: 1.451
- C5-N6: 1.459
- N6-C7: 1.457
- C7-C8: 1.532
- C8-C9: 1.527
- C9-C10: 1.533
- C10-C11: 1.535
- C11-C12: 1.505
- C12:C13: 1.397
- C13:C14: 1.389
- C14:C15: 1.390
- C15:C16: 1.394
- C16-N17: 1.398
- C16:C18: 1.397
- C10-C19: 1.531
- C19-C20: 1.530
- C20-C21: 1.531
- C21-C22: 1.527
- C22-N4: 1.467
- C22-C8: 1.536
- C18:C12: 1.390

angle: value (degrees)
- C1-C2-C3: 109.3
- C1-C2-N4: 109.1
- C3-C2-N4: 117.1
- C2-N4-C5: 116.3
- C2-N4-C22: 119.0
- C5-N4-C22: 110.3
- N4-C5-N6: 116.8
- C5-N6-C7: 110.9
- N6-C7-C8: 114.3
- C7-C8-C9: 110.1
- C7-C8-C22: 107.7
- C9-C8-C22: 114.8
- C8-C9-C10: 114.1
- C9-C10-C11: 110.5

**C1C[C@H]2SCNC[C@H]2NCS1**

bond: length (Å)
- C1-C2: 1.526
- C2-C3: 1.527
- C3-S4: 1.819
- S4-C5: 1.824
- C5-N6: 1.441
- N6-C7: 1.456
- C7-C8: 1.533
- C8-N9: 1.457
- N9-C10: 1.440
- C10-S11: 1.824
- S11-C1: 1.811
- C8-C3: 1.538

angle: value (degrees)
- C2-C1-S11: 113.2
- C1-C2-C3: 116.5
- C2-C3-S4: 109.2
- C2-C3-C8: 115.2
- S4-C3-C8: 110.8
- C3-S4-C5: 95.9
- S4-C5-N6: 115.1
- C5-N6-C7: 112.7
- N6-C7-C8: 116.0
- C7-C8-N9: 111.1
- C7-C8-C3: 110.5
- N9-C8-C3: 111.3
- C8-N9-C10: 116.7
- N9-C10-S11: 111.8